Conformers (calculated, gas phase, atoms numbered as in the SMILES, hydrogens last, ±0.004 eV)

**CC#C/C=C/C=C\[S@](C)=O**

| conformer | shape | ΔE (eV) |
| --- | --- | --- |
| 1 | C4-C5-C6-C7 177°; C6-C7-S8-C9 -114° | 0.000 |
| 2 | C4-C5-C6-C7 -179°; C6-C7-S8-C9 122° | 0.006 |
| 3 | C4-C5-C6-C7 34°; C6-C7-S8-C9 -114° | 0.149 |
| 4 | C4-C5-C6-C7 -38°; C6-C7-S8-C9 -159° | 0.151 |

**CC#C/C=C\C=C\[S@](C)=O**

| conformer | shape | ΔE (eV) |
| --- | --- | --- |
| 1 | C4-C5-C6-C7 179°; C6-C7-S8-C9 119° | 0.000 |
| 2 | C4-C5-C6-C7 -179°; C6-C7-S8-C9 -120° | 0.060 |
| 3 | C4-C5-C6-C7 -178°; C6-C7-S8-C9 -120° | 0.060 |
| 4 | C4-C5-C6-C7 4°; C6-C7-S8-C9 119° | 0.099 |

**CC#C/C=C/C=C/SC**

| conformer | shape | ΔE (eV) |
| --- | --- | --- |
| 1 | C4-C5-C6-C7 -180°; C6-C7-S8-C9 -179° | 0.000 |
| 2 | C4-C5-C6-C7 -180°; C6-C7-S8-C9 179° | 0.000 |
| 3 | C4-C5-C6-C7 -29°; C6-C7-S8-C9 150° | 0.117 |
| 4 | C4-C5-C6-C7 -29°; C6-C7-S8-C9 149° | 0.117 |

**CC#C/C=C/C=C\SC**

| conformer | shape | ΔE (eV) |
| --- | --- | --- |
| 1 | C4-C5-C6-C7 176°; C6-C7-S8-C9 160° | 0.000 |
| 2 | C4-C5-C6-C7 177°; C6-C7-S8-C9 157° | 0.000 |
| 3 | C4-C5-C6-C7 180°; C6-C7-S8-C9 -180° | 0.002 |
| 4 | C4-C5-C6-C7 -14°; C6-C7-S8-C9 -169° | 0.098 |
| 5 | C4-C5-C6-C7 -33°; C6-C7-S8-C9 -33° | 0.222 |

**CC#C/C=C\C=C/SC**

| conformer | shape | ΔE (eV) |
| --- | --- | --- |
| 1 | C4-C5-C6-C7 176°; C6-C7-S8-C9 161° | 0.000 |
| 2 | C4-C5-C6-C7 176°; C6-C7-S8-C9 160° | 0.000 |
| 3 | C4-C5-C6-C7 180°; C6-C7-S8-C9 179° | 0.002 |